Computed deprotonation enthalpies of CN=C(CCO)c1ccc([N+](=O)[O-])cc1 (isolated molecules, 298.15 K, from a machine-learned potential, ±0.6 kcal/mol)

{"ion_formed": "CN=C(CC[O-])c1ccc([N+](=O)[O-])cc1", "atom": "O", "deprotonation_enthalpy_kcal_per_mol": 357.3}